## Vibrations, computed (gas phase, harmonic)

### N#Cc1ccc(CSCc2ccccc2)cc1, C15H13NS

Harmonic vibrations (cm^-1): 16, 23, 42, 59, 82, 110, 145, 180, 202, 271, 314, 333, 343, 408, 412, 417, 473, 483, 548, 558, 572, 626, 651, 683, 707, 717, 738, 760, 783, 824, 840, 841, 855, 862, 863, 921, 950, 978, 990, 992, 1007, 1018, 1040, 1050, 1098, 1126, 1168, 1174, 1193, 1198, 1199, 1219, 1224, 1230, 1268, 1282, 1320, 1334, 1348, 1362, 1440, 1464, 1470, 1489, 1532, 1546, 1612, 1632, 1652, 1658, 2279, 3050, 3053, 3102, 3107, 3171, 3179, 3186, 3188, 3189, 3197, 3208, 3208, 3210
Zero-point energy: 623.6 kJ/mol
Entropy at 298.15 K (vibrations below 60 cm^-1 counted as 60): 518.9 J/(mol K)
Rotational constants (GHz): 0.753, 0.250, 0.204

### ON[C@]12CCN[C@H]1CCN2, C6H13N3O

Harmonic vibrations (cm^-1): 85, 160, 188, 226, 291, 340, 391, 422, 480, 558, 599, 628, 671, 674, 760, 806, 853, 880, 889, 927, 936, 963, 979, 1000, 1034, 1060, 1063, 1098, 1128, 1152, 1184, 1190, 1203, 1230, 1264, 1281, 1326, 1332, 1344, 1349, 1363, 1374, 1424, 1452, 1472, 1477, 1489, 1494, 1508, 1531, 2974, 3037, 3058, 3071, 3095, 3095, 3104, 3122, 3126, 3426, 3482, 3533, 3601
Zero-point energy: 539.8 kJ/mol
Entropy at 298.15 K (vibrations below 60 cm^-1 counted as 60): 376.9 J/(mol K)
Rotational constants (GHz): 1.762, 1.449, 1.111

### ON[C@]12CCN[C@@H]1CCN2, C6H13N3O

Harmonic vibrations (cm^-1): 93, 112, 147, 212, 243, 300, 352, 365, 404, 514, 572, 591, 619, 701, 788, 818, 831, 872, 882, 914, 925, 932, 968, 1006, 1026, 1062, 1070, 1096, 1135, 1178, 1188, 1211, 1224, 1243, 1249, 1259, 1292, 1308, 1314, 1354, 1366, 1380, 1414, 1432, 1446, 1464, 1500, 1505, 1526, 1533, 2962, 3031, 3048, 3082, 3083, 3086, 3090, 3138, 3144, 3481, 3547, 3553, 3842
Zero-point energy: 538.5 kJ/mol
Entropy at 298.15 K (vibrations below 60 cm^-1 counted as 60): 387.2 J/(mol K)
Rotational constants (GHz): 1.734, 1.525, 1.072

### c1cnc2c(c1)[C@H](CC[C@@H]1CCNC[C@H]3SCN[C@H]3C1)CCC2, C19H29N3S

Harmonic vibrations (cm^-1): 9, 18, 36, 39, 65, 101, 113, 138, 159, 168, 197, 213, 233, 251, 265, 274, 301, 322, 344, 350, 368, 386, 409, 438, 443, 476, 491, 513, 527, 533, 559, 563, 597, 608, 642, 699, 705, 732, 748, 763, 779, 790, 815, 826, 842, 849, 865, 874, 892, 905, 925, 934, 956, 963, 979, 980, 996, 1012, 1027, 1039, 1044, 1057, 1068, 1073, 1082, 1089, 1107, 1113, 1132, 1136, 1143, 1157, 1174, 1178, 1190, 1194, 1206, 1209, 1223, 1232, 1241, 1250, 1258, 1279, 1284, 1287, 1292, 1296, 1308, 1324, 1332, 1344, 1354, 1361, 1367, 1370, 1376, 1381, 1384, 1392, 1394, 1395, 1398, 1412, 1418, 1472, 1476, 1484, 1484, 1487, 1490, 1492, 1492, 1498, 1505, 1506, 1511, 1518, 1527, 1618, 1635, 2993, 3006, 3010, 3023, 3025, 3026, 3028, 3031, 3032, 3033, 3041, 3053, 3056, 3063, 3072, 3076, 3078, 3082, 3087, 3090, 3092, 3095, 3097, 3142, 3162, 3170, 3206, 3486, 3533
Zero-point energy: 1216.8 kJ/mol
Entropy at 298.15 K (vibrations below 60 cm^-1 counted as 60): 617.9 J/(mol K)
Rotational constants (GHz): 0.423, 0.114, 0.095

### c1cnc2c(c1)[C@H](CC[C@@H]1CCNC[C@H]3SCN[C@@H]3C1)CCC2, C19H29N3S

Harmonic vibrations (cm^-1): 20, 26, 28, 50, 70, 95, 118, 136, 150, 176, 198, 210, 239, 262, 266, 286, 305, 315, 339, 360, 378, 400, 423, 426, 436, 458, 474, 489, 494, 541, 552, 576, 586, 598, 628, 674, 698, 714, 749, 767, 788, 812, 820, 844, 845, 860, 866, 876, 903, 921, 931, 944, 962, 966, 976, 994, 994, 1009, 1023, 1046, 1061, 1070, 1083, 1084, 1096, 1102, 1114, 1122, 1132, 1142, 1144, 1154, 1171, 1177, 1192, 1202, 1206, 1211, 1226, 1240, 1247, 1257, 1269, 1273, 1278, 1283, 1286, 1301, 1306, 1312, 1334, 1341, 1349, 1357, 1364, 1377, 1378, 1382, 1384, 1387, 1389, 1394, 1400, 1409, 1414, 1473, 1478, 1481, 1482, 1486, 1489, 1491, 1493, 1498, 1501, 1502, 1505, 1510, 1518, 1615, 1633, 2962, 2996, 3006, 3006, 3011, 3014, 3024, 3025, 3030, 3033, 3034, 3048, 3054, 3058, 3062, 3069, 3073, 3077, 3083, 3085, 3089, 3095, 3100, 3145, 3169, 3182, 3206, 3486, 3563
Zero-point energy: 1216.8 kJ/mol
Entropy at 298.15 K (vibrations below 60 cm^-1 counted as 60): 617.0 J/(mol K)
Rotational constants (GHz): 0.555, 0.099, 0.093